**Conformers (computed, gas phase, atoms numbered as in the SMILES, hydrogens last, ±0.004 eV)**

C#CCC[C@H](O)[C@@H](O)c1ccccc1

conformer: shape, ΔE (eV)
- 1: C2-C3-C4-C5 -63°; C3-C4-C5-O6 -63°; C4-C5-O6-H21 170°; C4-C5-C7-O8 63°; C5-C7-O8-H23 38°; hydrogen bond O8-H···O6 2.22 Å, 0.000
- 2: C2-C3-C4-C5 -50°; C3-C4-C5-O6 -49°; C4-C5-O6-H21 82°; C4-C5-C7-O8 178°; C5-C7-O8-H23 -44°; hydrogen bond O8-H···O6 2.15 Å, 0.003
- 3: C2-C3-C4-C5 53°; C3-C4-C5-O6 176°; C4-C5-O6-H21 171°; C4-C5-C7-O8 61°; C5-C7-O8-H23 38°; hydrogen bond O8-H···O6 2.23 Å, 0.010
- 4: C2-C3-C4-C5 -176°; C3-C4-C5-O6 60°; C4-C5-O6-H21 -173°; C4-C5-C7-O8 179°; C5-C7-O8-H23 -178°; hydrogen bond O6-H···O8 2.19 Å, 0.018
- 5: C2-C3-C4-C5 -176°; C3-C4-C5-O6 -60°; C4-C5-O6-H21 173°; C4-C5-C7-O8 64°; C5-C7-O8-H23 36°; hydrogen bond O8-H···O6 2.21 Å, 0.039

C=C(C)[C@H](O)[C@@H](C)O

- 1: C1-C2-C4-O5 -122°; C2-C4-O5-H15 51°; C2-C4-C6-C7 -52°; C4-C6-O8-H20 48°; hydrogen bond O8-H···O5 2.21 Å, 0.000
- 2: C1-C2-C4-O5 7°; C2-C4-O5-H15 66°; C2-C4-C6-C7 60°; C4-C6-O8-H20 -51°; hydrogen bond O8-H···O5 2.24 Å, 0.010
- 3: C1-C2-C4-O5 -157°; C2-C4-O5-H15 -172°; C2-C4-C6-C7 58°; C4-C6-O8-H20 -167°; hydrogen bond O5-H···O8 2.20 Å, 0.048
- 4: C1-C2-C4-O5 -155°; C2-C4-O5-H15 -164°; C2-C4-C6-C7 58°; C4-C6-O8-H20 70°; hydrogen bond O5-H···O8 2.21 Å, 0.058
- 5: C1-C2-C4-O5 -131°; C2-C4-O5-H15 160°; C2-C4-C6-C7 -53°; C4-C6-O8-H20 42°; hydrogen bond O8-H···O5 2.22 Å, 0.069

C=C(C)[C@H](O)[C@@H](O)CCC(C)=O

- 1: C1-C2-C4-O5 -118°; C2-C4-O5-H19 63°; C2-C4-C6-O7 179°; C4-C6-O7-H21 -46°; C4-C6-C8-C9 -177°; hydrogen bond O7-H···O5 2.17 Å, 0.000
- 2: C1-C2-C4-O5 37°; C2-C4-O5-H19 -165°; C2-C4-C6-O7 173°; C4-C6-O7-H21 92°; C4-C6-C8-C9 -173°; hydrogen bond O5-H···O7 2.12 Å; hydrogen bond O7-H···O12 1.99 Å, 0.008
- 3: C1-C2-C4-O5 17°; C2-C4-O5-H19 47°; C2-C4-C6-O7 -72°; C4-C6-O7-H21 163°; C4-C6-C8-C9 153°; hydrogen bond O7-H···O12 1.84 Å, 0.037
- 4: C1-C2-C4-O5 16°; C2-C4-O5-H19 47°; C2-C4-C6-O7 74°; C4-C6-O7-H21 34°; C4-C6-C8-C9 -60°; hydrogen bond O7-H···O5 2.08 Å, 0.055
- 5: C1-C2-C4-O5 -123°; C2-C4-O5-H19 67°; C2-C4-C6-O7 177°; C4-C6-O7-H21 -46°; C4-C6-C8-C9 -99°; hydrogen bond O7-H···O5 2.13 Å, 0.056

C=C(C)[C@H](O)[C@@H](O)CCO

- 1: C1-C2-C4-O5 1°; C2-C4-O5-H17 166°; C2-C4-C6-O7 74°; C4-C6-O7-H19 26°; C4-C6-C8-C9 -67°; hydrogen bond O5-H···O10 1.81 Å; hydrogen bond O7-H···O5 2.11 Å, 0.000
- 2: C1-C2-C4-O5 18°; C2-C4-O5-H17 49°; C2-C4-C6-O7 -71°; C4-C6-O7-H19 171°; C4-C6-C8-C9 170°; hydrogen bond O7-H···O10 1.99 Å, 0.034
- 3: C1-C2-C4-O5 37°; C2-C4-O5-H17 51°; C2-C4-C6-O7 176°; C4-C6-O7-H19 -46°; C4-C6-C8-C9 -73°; hydrogen bond O7-H···O5 2.12 Å, 0.070
- 4: C1-C2-C4-O5 -124°; C2-C4-O5-H17 -82°; C2-C4-C6-O7 85°; C4-C6-O7-H19 100°; C4-C6-C8-C9 -64°; hydrogen bond O5-H···O7 2.12 Å; hydrogen bond O7-H···O10 1.89 Å, 0.078
- 5: C1-C2-C4-O5 -125°; C2-C4-O5-H17 -162°; C2-C4-C6-O7 172°; C4-C6-O7-H19 75°; C4-C6-C8-C9 176°; hydrogen bond O5-H···O7 2.14 Å, 0.095

C=C(C)[C@H](O)[C@@H](O)COc1ccccc1

- 1: C1-C2-C4-O5 -125°; C2-C4-O5-H22 -169°; C2-C4-C6-O7 178°; C4-C6-O7-H24 175°; C4-C6-C8-O9 -176°; hydrogen bond O5-H···O7 2.19 Å, 0.000
- 2: C1-C2-C4-O5 -131°; C2-C4-O5-H22 -85°; C2-C4-C6-O7 76°; C4-C6-O7-H24 162°; C4-C6-C8-O9 -173°; hydrogen bond O5-H···O7 2.13 Å, 0.043
- 3: C1-C2-C4-O5 -129°; C2-C4-O5-H22 -167°; C2-C4-C6-O7 175°; C4-C6-O7-H24 172°; C4-C6-C8-O9 -174°; hydrogen bond O5-H···O7 2.15 Å, 0.047
- 4: C1-C2-C4-O5 14°; C2-C4-O5-H22 49°; C2-C4-C6-O7 70°; C4-C6-O7-H24 39°; C4-C6-C8-O9 64°; hydrogen bond O7-H···O5 2.15 Å, 0.057
- 5: C1-C2-C4-O5 -120°; C2-C4-O5-H22 53°; C2-C4-C6-O7 75°; C4-C6-O7-H24 39°; C4-C6-C8-O9 65°; hydrogen bond O7-H···O5 2.09 Å, 0.064

C=C(C)[C@H](O)[C@H](O)C[S@](C)=O

- 1: C1-C2-C4-O5 -138°; C2-C4-O5-H18 167°; C2-C4-C6-O7 -50°; C4-C6-O7-H20 34°; C4-C6-C8-S9 -69°; hydrogen bond O5-H···O11 1.80 Å, 0.000
- 2: C1-C2-C4-O5 -110°; C2-C4-O5-H18 51°; C2-C4-C6-O7 -55°; C4-C6-O7-H20 -176°; C4-C6-C8-S9 -172°; hydrogen bond O7-H···O11 1.90 Å, 0.003
- 3: C1-C2-C4-O5 7°; C2-C4-O5-H18 -177°; C2-C4-C6-O7 179°; C4-C6-O7-H20 -95°; C4-C6-C8-S9 62°; hydrogen bond O7-H···O11 1.84 Å, 0.009
- 4: C1-C2-C4-O5 -129°; C2-C4-O5-H18 -89°; C2-C4-C6-O7 73°; C4-C6-O7-H20 176°; C4-C6-C8-S9 -171°; hydrogen bond O5-H···O7 2.11 Å; hydrogen bond O7-H···O11 1.88 Å, 0.012
- 5: C1-C2-C4-O5 -138°; C2-C4-O5-H18 -102°; C2-C4-C6-O7 -66°; C4-C6-O7-H20 48°; C4-C6-C8-S9 -104°; hydrogen bond O5-H···O11 1.81 Å, 0.039